**Conformers (computed, gas phase, atoms numbered as in the SMILES, hydrogens last, machine-learned potential, ±0.4 kJ/mol)**

CC(=O)N[C@@H]1CC[C@]2(Cl)CSCS[C@@H]12:

{"conformer": "1", "shape": "C1-C2-N4-C5 175°; C2-N4-C5-C6 60°; C7 on C8 equatorial; Cl9 on C8 axial; C5 on C14 equatorial", "relative_energy_kj_per_mol": 0.00}
{"conformer": "2", "shape": "C1-C2-N4-C5 -173°; C2-N4-C5-C6 -68°; C7 on C8 equatorial; Cl9 on C8 axial; C5 on C14 equatorial", "relative_energy_kj_per_mol": 8.90}
{"conformer": "3", "shape": "C1-C2-N4-C5 180°; C2-N4-C5-C6 56°", "relative_energy_kj_per_mol": 17.51}
{"conformer": "4", "shape": "C1-C2-N4-C5 9°; C2-N4-C5-C6 -142°; C7 on C8 equatorial; Cl9 on C8 axial; C5 on C14 equatorial", "relative_energy_kj_per_mol": 17.62}

CC(=O)N[C@@H]1CC[C@]2(Cl)CSCS[C@H]12:

{"conformer": "1", "shape": "C1-C2-N4-C5 -174°; C2-N4-C5-C6 -170°; C7 on C8 axial; Cl9 on C8 equatorial; C5 on C14 equatorial", "relative_energy_kj_per_mol": 0.00}
{"conformer": "2", "shape": "C1-C2-N4-C5 177°; C2-N4-C5-C6 -83°; C7 on C8 axial; Cl9 on C8 equatorial; C5 on C14 equatorial", "relative_energy_kj_per_mol": 6.77}
{"conformer": "3", "shape": "C1-C2-N4-C5 8°; C2-N4-C5-C6 -156°; C7 on C8 axial; Cl9 on C8 equatorial; C5 on C14 equatorial", "relative_energy_kj_per_mol": 12.64}
{"conformer": "4", "shape": "C1-C2-N4-C5 -172°; C2-N4-C5-C6 -78°", "relative_energy_kj_per_mol": 16.12}
{"conformer": "5", "shape": "C1-C2-N4-C5 -172°; C2-N4-C5-C6 -171°", "relative_energy_kj_per_mol": 16.46}

CC(=O)N[C@@H]1CC[C@@]2(Oc3cnoc3)N[C@@H]([P@](C)CP(C)C)[C@H]12:

{"conformer": "1", "shape": "C1-C2-N4-C5 -174°; C2-N4-C5-C6 -156°; C7-C8-O9-C10 82°; C8-O9-C10-C11 177°; N15-C16-P17-C18 -79°", "relative_energy_kj_per_mol": 0.00}
{"conformer": "2", "shape": "C1-C2-N4-C5 -173°; C2-N4-C5-C6 -159°; C7-C8-O9-C10 78°; C8-O9-C10-C11 64°; N15-C16-P17-C18 -174°", "relative_energy_kj_per_mol": 7.77}
{"conformer": "3", "shape": "C1-C2-N4-C5 -179°; C2-N4-C5-C6 -117°; C7-C8-O9-C10 81°; C8-O9-C10-C11 180°; N15-C16-P17-C18 46°", "relative_energy_kj_per_mol": 9.75}
{"conformer": "4", "shape": "C1-C2-N4-C5 18°; C2-N4-C5-C6 -172°; C7-C8-O9-C10 83°; C8-O9-C10-C11 177°; N15-C16-P17-C18 50°", "relative_energy_kj_per_mol": 11.05}
{"conformer": "5", "shape": "C1-C2-N4-C5 179°; C2-N4-C5-C6 -108°; C7-C8-O9-C10 76°; C8-O9-C10-C11 62°; N15-C16-P17-C18 45°", "relative_energy_kj_per_mol": 19.36}